## Proton affinities of C=Cc1ccc(C(F)(F)F)cc1N(C)C, computed (gas phase, 298.15 K, from a machine-learned potential, ±3 kJ/mol)

| ion formed | atom | proton affinity (kJ/mol) |
| --- | --- | --- |
| C=Cc1ccc(C(F)(F)F)cc1[NH+](C)C | N | 928.4 |